Calculated electron affinities of radicals (isolated molecules, 298.15 K, ±0.6 kcal/mol)

radical	anion	electron affinity (kcal/mol)
O=S(=O)([N]CC1CC1)c1cccc(Br)c1	O=S(=O)([N-]CC1CC1)c1cccc(Br)c1	77.5
O=S(=O)([N]CC(F)(F)F)c1ccccc1	O=S(=O)([N-]CC(F)(F)F)c1ccccc1	82.6
O=S(=O)([N]CC(F)(F)F)c1cccc(C2CC2)c1	O=S(=O)([N-]CC(F)(F)F)c1cccc(C2CC2)c1	84.5
O=S(=O)([N]CC(F)(F)F)c1cccc(Cl)c1	O=S(=O)([N-]CC(F)(F)F)c1cccc(Cl)c1	86.8
O=S(=O)([N]CC(F)(F)F)c1cccc(Br)c1	O=S(=O)([N-]CC(F)(F)F)c1cccc(Br)c1	87.1